## Isomers, calculated (gas phase, 298.15 K)

### C12H22N2 (±1 kJ/mol)

| isomer | relative enthalpy (kJ/mol) |
| --- | --- |
| C1CNC[C@H]2CC[C@@]23CCCN[C@@H]3C1 | 11.8 |
| C1CNC[C@H]2CC[C@@]23CCCN[C@H]3C1 | 0.0 |
| C1CNC[C@H]2CC[C@]23CCCN[C@@H]3C1 | 6.8 |
| C1CNC[C@H]2CC[C@]23CCCN[C@H]3C1 | 21.3 |

### C12H22ClN (±1 kJ/mol)

| isomer | relative enthalpy (kJ/mol) |
| --- | --- |
| Cl[C@H]1CCNCC[C@@H]2CCCCC[C@H]21 | 9.3 |
| Cl[C@H]1CCNCC[C@H]2CCCCC[C@H]21 | 0.0 |
| Cl[C@H]1CCNCC[C@H]2CCCCC[C@@H]21 | 6.6 |
| Cl[C@H]1CCNCC[C@@H]2CCCCC[C@@H]21 | 6.5 |

### C7H9N (±1.5 kJ/mol)

| isomer | relative enthalpy (kJ/mol) |
| --- | --- |
| C#CCC[C@H](C)C#N | 100.1 |
| C#CCC#CCCN | 270.3 |
| C=C/C=C/CCC#N | 42.1 |
| C#C/C=C(\N)C1CC1 | 191.6 |
| C=CCc1ccc[nH]1 | 0.0 |
| C#CCCC=C=CN | 256.5 |
| c1ccn(C2CC2)c1 | 51.3 |
| CCC#CCCC#N | 96.2 |
| C/C(=C\C#N)C1CC1 | 61.6 |
| N#C[C@H]1[C@@H]2CCC[C@H]12 | 11.0 |
| C#CC/N=C/CC=C | 224.7 |
| C[C@H]1C[C@H]1/C=C\C#N | 69.4 |

### C7H11F4NO2 (±1 kJ/mol)

| isomer | relative enthalpy (kJ/mol) |
| --- | --- |
| N[C@H](OC(F)(F)F)[C@H]1OCCC[C@H]1F | 16.9 |
| N[C@H](OC(F)(F)F)[C@H]1OCCC[C@@H]1F | 0.0 |
| N[C@H](OC(F)(F)F)[C@@H]1OCCC[C@H]1F | 19.7 |
| N[C@H](OC(F)(F)F)[C@@H]1OCCC[C@@H]1F | 23.7 |

### C15H17NS (±1.1 kJ/mol)

| isomer | relative enthalpy (kJ/mol) |
| --- | --- |
| Cc1ccc(/C=C\N(C)Cc2cccs2)cc1 | 14.3 |
| Cc1ccc(/C=C/N(C)Cc2cccs2)cc1 | 0.0 |

### C6H8F3NO2 (±2 kJ/mol)

| isomer | relative enthalpy (kJ/mol) |
| --- | --- |
| O=[N+]([O-])[C@H]1CC[C@H](C(F)(F)F)C1 | 156.4 |
| O=[N+]([O-])[C@H]1CCC[C@@H]1C(F)(F)F | 164.6 |
| CC(=O)N[C@H]1C[C@@H]1OC(F)(F)F | 0.0 |

### C6H6N2O3 (±0.9 kJ/mol)

| isomer | relative enthalpy (kJ/mol) |
| --- | --- |
| Cc1noc(/C=C\C(=O)O)n1 | 11.1 |
| Cc1noc(/C=C/C(=O)O)n1 | 0.0 |

### C18H26N4OS (±1.4 kJ/mol)

| isomer | relative enthalpy (kJ/mol) |
| --- | --- |
| CN[C@H]1[C@H](COc2ccc3nsnc3c2)CNC[C@@H]2CCCC[C@H]21 | 11.1 |
| CN[C@H]1[C@H](COc2ccc3nsnc3c2)CNC[C@H]2CCCC[C@@H]21 | 14.3 |
| CN[C@H]1[C@@H](COc2ccc3nsnc3c2)CNC[C@H]2CCCC[C@@H]21 | 0.0 |
| CN[C@H]1[C@H](COc2ccc3nsnc3c2)CNC[C@@H]2CCCC[C@@H]21 | 8.2 |